## Calculated proton affinities (gas phase, 298.15 K, ±2 kJ/mol)

### CCC=NCC(C)(C)C

{"ion_formed": "CCC=[NH+]CC(C)(C)C", "atom": "N", "proton_affinity_kj_per_mol": 962}

### CSc1coc(C(C)(C)C)n1

{"ion_formed": "CSc1coc(C(C)(C)C)[nH+]1", "atom": "N", "proton_affinity_kj_per_mol": 930}
{"ion_formed": "C[SH+]c1coc(C(C)(C)C)n1", "atom": "S", "proton_affinity_kj_per_mol": 840}

### COc1nc(C2CC2)co1

{"ion_formed": "COc1[nH+]c(C2CC2)co1", "atom": "N", "proton_affinity_kj_per_mol": 925}
{"ion_formed": "C[OH+]c1nc(C2CC2)co1", "atom": "O", "proton_affinity_kj_per_mol": 719}